Distorted molecules, computed positions (Å) and forces (kJ/mol/Å, ±0.9). Atoms in the order of the SMILES, hydrogens last

C=C(CO/C=C\c1ccc(Cl)cc1)C(F)(F)F:

Energy above the relaxed shape: 36.6 kJ/mol

{"atoms": ["C", "C", "C", "O", "C", "C", "C", "C", "C", "C", "Cl", "C", "C", "C", "F", "F", "F", "H", "H", "H", "H", "H", "H", "H", "H", "H", "H"],
 "positions": [[2.364, -0.65, 0.601], [1.956, -1.354, 1.59], [0.525, -1.624, 1.919], [-0.391, -0.889, 1.12], [-0.516, 0.381, 1.426], [-0.987, 1.334, 0.608], [-1.398, 1.219, -0.795], [-1.696, 2.437, -1.488], [-2.047, 2.4, -2.843], [-2.055, 1.163, -3.536], [-2.499, 1.129, -5.153], [-1.732, 0.001, -2.849], [-1.415, 0.011, -1.498], [2.881, -2.006, 2.543], [2.742, -3.35, 2.532], [2.741, -1.57, 3.808], [4.153, -1.796, 2.16], [1.683, -0.148, -0.096], [3.397, -0.481, 0.421], [0.301, -1.37, 2.987], [0.288, -2.696, 1.744], [-0.275, 0.65, 2.462], [-1.11, 2.303, 1.059], [-1.702, 3.354, -0.963], [-2.283, 3.315, -3.366], [-1.785, -0.944, -3.388], [-1.162, -0.87, -0.996]],
 "forces": [[33.5, 204.2, -264.9], [-164.8, -137.7, 224.0], [-109.2, -30.5, 58.1], [43.8, -184.0, -76.2], [-24.7, 193.2, 95.0], [-26.1, -31.3, -25.8], [30.6, 103.2, -10.3], [-29.1, -208.1, -85.3], [33.4, -55.5, 32.8], [30.2, 98.4, 199.4], [-28.4, -10.1, -123.8], [-27.3, -60.6, -49.1], [-21.7, 148.9, -53.2], [145.5, -42.9, -38.2], [-39.4, 37.3, 38.1], [-2.3, -29.9, -49.5], [-6.8, 14.5, 52.7], [12.5, -37.4, 42.6], [61.3, -0.5, -4.6], [33.5, -36.2, -62.4], [12.8, 68.9, 21.0], [3.2, -8.8, -27.8], [6.1, 19.5, 9.1], [7.5, 77.8, 43.2], [-5.4, -1.8, -6.9], [11.3, 21.7, 12.9], [19.6, -112.4, 48.7]]}

C=C(CO/C=C\COC)CC(=O)O:

Energy above the relaxed shape: 200.5 kJ/mol

{"atoms": ["C", "C", "C", "O", "C", "C", "C", "O", "C", "C", "C", "O", "O", "H", "H", "H", "H", "H", "H", "H", "H", "H", "H", "H", "H", "H", "H"],
 "positions": [[-1.609, 3.084, -1.205], [-1.635, 1.836, -0.843], [-1.617, 1.544, 0.673], [-0.314, 0.938, 0.981], [-0.236, 0.161, 1.98], [0.711, -0.767, 2.25], [1.837, -1.027, 1.15], [1.443, -2.172, 0.426], [2.529, -2.372, -0.598], [-1.602, 0.708, -1.79], [-0.437, -0.287, -1.446], [0.621, -0.067, -1.865], [-0.844, -1.337, -0.699], [-1.58, 3.354, -2.22], [-1.604, 3.925, -0.507], [-1.808, 2.504, 1.329], [-2.304, 0.814, 0.941], [-1.011, 0.136, 2.807], [0.701, -1.418, 3.011], [2.706, -1.176, 1.668], [1.866, -0.137, 0.554], [2.62, -1.64, -1.256], [3.458, -2.6, 0.048], [2.352, -3.406, -1.02], [-2.587, 0.141, -1.61], [-1.416, 0.988, -2.726], [-0.032, -1.762, -0.357]],
 "forces": [[1.6, 210.9, 20.4], [47.5, -78.6, 251.3], [138.2, 185.7, -3.1], [-43.9, 279.2, -288.3], [-57.3, -358.4, 522.6], [159.9, 234.7, -542.9], [-422.1, 91.3, 177.2], [166.1, 7.3, -199.2], [-9.3, -598.4, 507.8], [-148.6, -349.1, 460.2], [-475.9, 21.9, 91.1], [391.7, 9.0, -101.2], [17.9, 73.7, -51.9], [0.4, 26.4, -115.2], [-3.9, -43.6, -4.7], [58.8, -170.6, -134.1], [-154.5, -122.6, 39.9], [26.9, 74.8, -120.3], [-42.8, -175.3, 275.9], [245.3, -53.0, 89.3], [29.0, 31.0, -65.3], [19.2, 314.6, -261.5], [-99.0, 94.5, -114.6], [-22.4, 139.7, -5.7], [128.6, 66.1, -81.2], [22.0, 121.4, -367.8], [26.6, -32.7, 21.3]]}

O=[N+]([O-])C1=CCC[C@H]1F:

Energy above the relaxed shape: 23.3 kJ/mol

{"atoms": ["O", "N", "O", "C", "C", "C", "C", "C", "F", "H", "H", "H", "H", "H", "H"],
 "positions": [[-0.757, 2.487, 1.679], [-1.241, 1.676, 0.949], [-2.445, 1.593, 0.706], [-0.385, 0.641, 0.388], [0.947, 0.624, 0.577], [1.514, -0.568, -0.184], [0.323, -1.05, -1.018], [-0.974, -0.525, -0.386], [-1.477, -1.4, 0.499], [1.514, 1.377, 1.125], [2.374, -0.329, -0.741], [1.813, -1.312, 0.578], [0.251, -2.154, -1.096], [0.396, -0.7, -2.004], [-1.728, -0.248, -1.105]],
 "forces": [[98.7, 140.6, 92.6], [-112.6, -147.5, -30.8], [17.2, -6.8, -36.1], [7.7, 46.4, -3.7], [-58.1, -23.3, -88.8], [-108.3, -19.6, 182.5], [-38.2, -173.2, 75.7], [201.6, 153.5, -19.6], [-75.3, -108.8, 80.4], [-23.1, -34.2, -9.6], [92.5, 31.4, -75.6], [-3.7, 14.2, -38.7], [15.3, 56.6, 12.7], [11.8, 67.0, -133.1], [-25.4, 3.7, -7.8]]}

C=CO[C@H](C#CC)/C=C/C1CC1:

Energy above the relaxed shape: 255.1 kJ/mol

{"atoms": ["C", "C", "O", "C", "C", "C", "C", "C", "C", "C", "C", "C", "H", "H", "H", "H", "H", "H", "H", "H", "H", "H", "H", "H", "H", "H"],
 "positions": [[-2.523, 2.769, 0.777], [-2.968, 1.705, 0.221], [-2.238, 0.534, -0.149], [-0.897, 0.542, 0.236], [-0.045, 1.451, -0.546], [0.636, 2.251, -1.338], [1.409, 3.074, -2.075], [-0.224, -0.857, 0.113], [0.119, -1.514, 1.094], [0.644, -2.802, 1.052], [1.087, -3.467, -0.278], [2.186, -3.063, 0.759], [-1.541, 2.999, 1.052], [-3.291, 3.594, 1.045], [-3.926, 1.536, -0.05], [-0.793, 0.85, 1.407], [1.591, 2.641, -3.087], [2.343, 3.37, -1.686], [0.846, 3.989, -2.279], [-0.34, -1.262, -0.841], [0.141, -0.987, 2.165], [0.372, -3.651, 1.795], [0.92, -4.524, -0.384], [0.988, -2.873, -1.113], [2.747, -2.169, 0.576], [2.737, -3.878, 1.256]],
 "forces": [[-158.0, 388.5, 168.3], [244.0, -345.7, -111.9], [-67.9, 112.1, 40.6], [217.5, 2.0, 247.8], [351.9, 491.9, -460.0], [-607.8, -749.9, 742.7], [106.2, 240.2, -409.7], [-432.7, 540.8, -436.8], [170.4, -40.2, 824.7], [282.3, -624.9, 32.7], [91.8, 13.1, 324.8], [-173.9, -31.4, -60.9], [124.3, 0.5, 19.0], [128.5, -154.0, -59.6], [-279.4, -32.5, -68.4], [-34.5, -56.2, -243.5], [5.6, 22.5, 56.5], [101.2, 9.6, 71.5], [12.5, 18.8, -3.8], [15.7, -57.5, -142.1], [-22.5, -111.7, -216.1], [-20.1, 199.8, -101.8], [-13.6, -4.9, -8.4], [-3.3, 91.3, -168.0], [21.5, 19.2, -25.9], [-59.7, 58.3, -11.6]]}